Bonds broken and formed, computed (gas phase, 298.15 K, bond dissociation enthalpies in kJ/mol, ±2 kJ/mol):

CS(=O)(=O)CC(O)CF + methane (C) → dimethyl sulfone (CS(C)(=O)=O) + CC(O)CF
Broken: S-C in CS(=O)(=O)CC(O)CF 307, C-H in methane (C) 438
Formed: S-C in dimethyl sulfone (CS(C)(=O)=O) 302, C-H in CC(O)CF 430
ΔH = 745 - 732 = 13 kJ/mol